Computed bond strengths (isolated molecules, 298.15 K, ±2 kJ/mol):

**C#CCC(=CC=C)C(=O)[Si](C)(C)C**

bond	radicals formed	bond dissociation enthalpy (kJ/mol)
C-H	[C]#CCC(=CC=C)C(=O)[Si](C)(C)C + hydrogen atom, [H]	557.6
C-C	[CH]=C(CC#C)C(=O)[Si](C)(C)C + vinyl radical, [CH]=C	479.4
C-H	[CH]=CC=C(CC#C)C(=O)[Si](C)(C)C + hydrogen atom, [H]	471.4
C-C	[C]#C + [CH2]C(=CC=C)C(=O)[Si](C)(C)C	452.2
C-H	C#CCC(=CC=C)C(=O)[Si]([CH2])(C)C + hydrogen atom, [H]	420.2
C-H	C#CCC(=[C]C=C)C(=O)[Si](C)(C)C + hydrogen atom, [H]	415.2
C-H	C#CCC(=C[C]=C)C(=O)[Si](C)(C)C + hydrogen atom, [H]	406.0
C-Si	C#CCC(=CC=C)C(=O)[Si](C)C + methyl radical, [CH3]	374.2
C-C	C#C[CH2] + C=CC=[C]C(=O)[Si](C)(C)C	371.3
C-C	C#CC[C]=CC=C + C[Si](C)(C)[C]=O	364.3
C-H	C#C[CH]C(=CC=C)C(=O)[Si](C)(C)C + hydrogen atom, [H]	331.6
C-Si	C#CCC([C]=O)=CC=C + C[Si](C)C	318.4

**NC(=O)CC(O)=CBr**

bond	radicals formed	bond dissociation enthalpy (kJ/mol)
N-H	[NH]C(=O)CC(O)=CBr + hydrogen atom, [H]	479.1
C-H	NC(=O)CC(O)=[C]Br + hydrogen atom, [H]	472.6
C-O	NC(=O)C[C]=CBr + hydroxyl radical, [OH]	458.2
C-C	[CH2]C(N)=O + O[C]=CBr	423.6
C-N	amino radical, [NH2] + O=[C]CC(O)=CBr	422.8
C-Br	[CH]=C(O)CC(N)=O + bromine atom, [Br]	352.1
O-H	NC(=O)CC([O])=CBr + hydrogen atom, [H]	350.4
C-H	NC(=O)[CH]C(O)=CBr + hydrogen atom, [H]	333.6
C-C	N[C]=O + [CH2]C(O)=CBr	313.9

**OB(O)N=CC=CF**

bond	radicals formed	bond dissociation enthalpy (kJ/mol)
B-O	hydroxyl radical, [OH] + O[B]N=CC=CF	543.7
C-F	[CH]=CC=NB(O)O + fluorine atom, [F]	520.3
O-H	[O]B(O)N=CC=CF + hydrogen atom, [H]	474.7
C-H	OB(O)N=CC=[C]F + hydrogen atom, [H]	471.9
C-H	OB(O)N=C[C]=CF + hydrogen atom, [H]	467.9
B-N	O[B]O + [N]=CC=CF	446.4
C-C	[CH]=NB(O)O + [CH]=CF	433.4
C-H	OB(O)N=[C]C=CF + hydrogen atom, [H]	390.4

**C#Cc1cccc(NC(=O)CC(=O)OC)c1**

bond	radicals formed	bond dissociation enthalpy (kJ/mol)
C-C	[C]#C + COC(=O)CC(=O)Nc1c[c]ccc1	583.8
C-H	[C]#Cc1cccc(NC(=O)CC(=O)OC)c1 + hydrogen atom, [H]	546.2
C-H	C#Cc1[c]c(NC(=O)CC(=O)OC)ccc1 + hydrogen atom, [H]	480.2
C-H	C#Cc1[c]ccc(NC(=O)CC(=O)OC)c1 + hydrogen atom, [H]	479.5
C-H	C#Cc1cc[c]c(NC(=O)CC(=O)OC)c1 + hydrogen atom, [H]	475.2
C-N	C#Cc1c[c]ccc1 + COC(=O)CC([NH])=O	473.6
C-H	C#Cc1c[c]cc(NC(=O)CC(=O)OC)c1 + hydrogen atom, [H]	472.0
C-O	C#Cc1cccc(NC(=O)C[C]=O)c1 + methoxy radical, C[O]	427.5
N-H	C#Cc1cccc([N]C(=O)CC(=O)OC)c1 + hydrogen atom, [H]	419.8
C-H	C#Cc1cccc(NC(=O)CC(=O)O[CH2])c1 + hydrogen atom, [H]	419.0
C-H	C#Cc1cccc(NC(=O)[CH]C(=O)OC)c1 + hydrogen atom, [H]	385.8
C-C	C#Cc1cccc(NC([CH2])=O)c1 + CO[C]=O	380.0
C-O	C#Cc1cccc(NC(=O)CC([O])=O)c1 + methyl radical, [CH3]	379.5
C-N	C#Cc1cccc([NH])c1 + COC(=O)C[C]=O	366.7
C-C	C#Cc1cccc(N[C]=O)c1 + [CH2]C(=O)OC	355.4

**N#CC1(Cl)CCCSC1**

bond	radicals formed	bond dissociation enthalpy (kJ/mol)
C-C	[C]#N + Cl[C]1CCCSC1	466.6
C-H	N#CC1(Cl)[CH]CCSC1 + hydrogen atom, [H]	420.6
C-H	N#CC1(Cl)C[CH]CSC1 + hydrogen atom, [H]	412.5
C-H	N#CC1(Cl)CC[CH]SC1 + hydrogen atom, [H]	393.6
C-H	N#CC1(Cl)[CH]SCCC1 + hydrogen atom, [H]	388.8
C-Cl	N#C[C]1CCCSC1 + chlorine atom, [Cl]	300.3

**CC(C)(C)c1ccc(-c2ccc(N)cc2)o1**

bond	radicals formed	bond dissociation enthalpy (kJ/mol)
C-C	CC(C)(C)c1cc[c]o1 + Nc1cc[c]cc1	538.3
C-H	CC(C)(C)c1[c]cc(-c2ccc(N)cc2)o1 + hydrogen atom, [H]	499.8
C-H	CC(C)(C)c1c[c]c(-c2ccc(N)cc2)o1 + hydrogen atom, [H]	499.2
C-H	CC(C)(C)c1ccc(-c2c[c]c(N)cc2)o1 + hydrogen atom, [H]	473.4
C-H	CC(C)(C)c1ccc(-c2[c]cc(N)cc2)o1 + hydrogen atom, [H]	471.1
C-C	tert-butyl radical, C[C](C)C + Nc1ccc(-c2cc[c]o2)cc1	459.7
C-N	CC(C)(C)c1ccc(-c2cc[c]cc2)o1 + amino radical, [NH2]	436.5
C-H	[CH2]C(C)(C)c1ccc(-c2ccc(N)cc2)o1 + hydrogen atom, [H]	430.9
N-H	CC(C)(C)c1ccc(-c2ccc([NH])cc2)o1 + hydrogen atom, [H]	367.0
C-C	methyl radical, [CH3] + C[C](C)c1ccc(-c2ccc(N)cc2)o1	299.1

**O=[N+]([O-])OCC=CCO**

bond	radicals formed	bond dissociation enthalpy (kJ/mol)
C-H	O=[N+]([O-])OC[C]=CCO + hydrogen atom, [H]	457.3
C-H	O=[N+]([O-])OCC=[C]CO + hydrogen atom, [H]	453.2
O-H	[O]CC=CCO[N+](=O)[O-] + hydrogen atom, [H]	440.7
C-C	[CH2]O[N+](=O)[O-] + [CH]=CCO	421.9
C-C	[CH]=CCO[N+](=O)[O-] + [CH2]O	411.9
C-H	O=[N+]([O-])O[CH]C=CCO + hydrogen atom, [H]	356.3
C-H	O=[N+]([O-])OCC=C[CH]O + hydrogen atom, [H]	332.4
C-O	[CH2]C=CCO[N+](=O)[O-] + hydroxyl radical, [OH]	329.8
C-O	[O][N+](=O)[O-] + [CH2]C=CCO	282.9
N-O	O=[N+][O-] + [O]CC=CCO	173.9

**O=C(Cc1ccncc1)OCCl**

bond	radicals formed	bond dissociation enthalpy (kJ/mol)
C-H	O=C(Cc1[c]cncc1)OCCl + hydrogen atom, [H]	475.3
C-H	O=C(Cc1c[c]ncc1)OCCl + hydrogen atom, [H]	449.3
C-H	O=C(Cc1ccncc1)O[CH]Cl + hydrogen atom, [H]	412.9
C-C	[CH2]C(=O)OCCl + [c]1ccncc1	407.3
C-O	O=[C]Cc1ccncc1 + [O]CCl	402.7
C-H	O=C([CH]c1ccncc1)OCCl + hydrogen atom, [H]	364.7
C-O	[O]C(=O)Cc1ccncc1 + [CH2]Cl	361.3
C-Cl	[CH2]OC(=O)Cc1ccncc1 + chlorine atom, [Cl]	344.8
C-C	O=[C]OCCl + [CH2]c1ccncc1	341.9